Bonds broken and formed, calculated (isolated molecules, 298.15 K, bond dissociation enthalpies in kJ/mol, from a machine-learned potential, ±2 kJ/mol):

FCCCCC1CC1 + hydrogen bromide, Br -> BrCCC1CC1 + CCF: ΔH 10.9 kJ/mol
  broken: C-C in FCCCCC1CC1 375.9, Br-H in hydrogen bromide, Br 364.7
  formed: C-Br in BrCCC1CC1 299.1, C-H in CCF 430.6

Cc1ccc(S)s1 + hydrogen chloride, Cl -> Sc1ccc(CCl)s1 + hydrogen, [H][H]: ΔH 75.3 kJ/mol
  broken: C-H in Cc1ccc(S)s1 362.2, Cl-H in hydrogen chloride, Cl 431.1
  formed: C-Cl in Sc1ccc(CCl)s1 282.6, H-H in hydrogen, [H][H] 435.4

CC(=O)C1CCCC([N+](=O)[O-])N1 + water, O -> O=C(O)C1CCCC([N+](=O)[O-])N1 + methane, C: ΔH -49.1 kJ/mol
  broken: C-C in CC(=O)C1CCCC([N+](=O)[O-])N1 351.4, O-H in water, O 496.4
  formed: C-O in O=C(O)C1CCCC([N+](=O)[O-])N1 458.9, C-H in methane, C 438.0

CCNC(=O)OCC(F)(F)F + hydrogen sulfide, S -> methanethiol, CS + CNC(=O)OCC(F)(F)F: ΔH 28.3 kJ/mol
  broken: C-C in CCNC(=O)OCC(F)(F)F 354.8, S-H in hydrogen sulfide, S 380.5
  formed: C-S in methanethiol, CS 311.1, C-H in CNC(=O)OCC(F)(F)F 395.9